**Reaction enthalpies from bond strengths (calculated, gas phase, 298.15 K, bond dissociation enthalpies in kcal/mol, machine-learned potential, ±0.6 kcal/mol)**

C#Cc1cc(Cl)nc(C(=O)O)n1 + Cl → O=C(O)c1nc(Cl)cc(Cl)n1 + C#C: ΔH 11.0 kcal/mol
  broken: C-C in C#Cc1cc(Cl)nc(C(=O)O)n1 133.4, Cl-H in Cl 103.0
  formed: C-Cl in O=C(O)c1nc(Cl)cc(Cl)n1 92.2, C-H in C#C 133.2